# Conformers (computed, gas phase, atoms numbered as in the SMILES, hydrogens last, from a machine-learned potential, ±0.004 eV)

## FC(F)(F)/C(=C/Br)C1CC1

conformer: shape | relative energy (eV)
- 1: F1-C2-C5-C6 131°; C2-C5-C8-C9 -50° | 0.000
- 2: F1-C2-C5-C6 -1°; C2-C5-C8-C9 143° | 0.055

## FC(F)(F)/C=C(/c1ccncc1)C1CC1

- 1: F1-C2-C5-C6 60°; C5-C6-C7-C8 -82°; C5-C6-C13-C14 -148° | 0.000
- 2: F1-C2-C5-C6 83°; C5-C6-C7-C8 35°; C5-C6-C13-C14 -135° | 0.037

## FC(F)(F)O/C(=C\c1ccccc1)C1CC1

- 1: F1-C2-O5-C6 76°; C2-O5-C6-C7 125°; C6-C7-C8-C9 13°; O5-C6-C14-C15 165° | 0.000
- 2: F1-C2-O5-C6 -166°; C2-O5-C6-C7 130°; C6-C7-C8-C9 8°; O5-C6-C14-C15 165° | 0.001
- 3: F1-C2-O5-C6 78°; C2-O5-C6-C7 135°; C6-C7-C8-C9 -166°; O5-C6-C14-C15 -73° | 0.016
- 4: F1-C2-O5-C6 -73°; C2-O5-C6-C7 -116°; C6-C7-C8-C9 -14°; O5-C6-C14-C15 142° | 0.024

## FC(F)(F)O/C(=C/c1ccco1)C1CC1

- 1: F1-C2-O5-C6 -76°; C2-O5-C6-C7 66°; C6-C7-C8-C9 -178°; O5-C6-C13-C14 -33° | 0.000
- 2: F1-C2-O5-C6 48°; C2-O5-C6-C7 61°; C6-C7-C8-C9 28°; O5-C6-C13-C14 -20° | 0.034
- 3: F1-C2-O5-C6 66°; C2-O5-C6-C7 -97°; C6-C7-C8-C9 -12°; O5-C6-C13-C14 47° | 0.059
- 4: F1-C2-O5-C6 -58°; C2-O5-C6-C7 -104°; C6-C7-C8-C9 169°; O5-C6-C13-C14 47° | 0.083

## FC(F)(F)O/C(=C\c1ccco1)C1CC1

- 1: F1-C2-O5-C6 -165°; C2-O5-C6-C7 127°; C6-C7-C8-C9 3°; O5-C6-C13-C14 95° | 0.000
- 2: F1-C2-O5-C6 76°; C2-O5-C6-C7 114°; C6-C7-C8-C9 175°; O5-C6-C13-C14 96° | 0.072
- 3: F1-C2-O5-C6 -45°; C2-O5-C6-C7 125°; C6-C7-C8-C9 179°; O5-C6-C13-C14 -142° | 0.101

## FC(F)(F)O/C(=C\c1cccs1)C1CC1

- 1: F1-C2-O5-C6 166°; C2-O5-C6-C7 -127°; C6-C7-C8-C9 179°; O5-C6-C13-C14 -95° | 0.000
- 2: F1-C2-O5-C6 77°; C2-O5-C6-C7 134°; C6-C7-C8-C9 179°; O5-C6-C13-C14 -143° | 0.020
- 3: F1-C2-O5-C6 -46°; C2-O5-C6-C7 128°; C6-C7-C8-C9 4°; O5-C6-C13-C14 95° | 0.045
- 4: F1-C2-O5-C6 77°; C2-O5-C6-C7 136°; C6-C7-C8-C9 2°; O5-C6-C13-C14 -143° | 0.062